## Calculated effects of one substituent (isolated molecules, 298.15 K, from a machine-learned potential, ±2 kJ/mol)

### Bond dissociation enthalpy

substituent,molecule,product,bond dissociation enthalpy (kJ/mol)
cyclopropyl,FC(F)(F)N1CCC(C2CC2)C1,FC(F)(F)N1[CH]CC(C2CC2)C1 + [H],388
mercapto,FC(F)(F)N1CCC(S)C1,FC(F)(F)N1[CH]CC(S)C1 + [H],390
H,FC(F)(F)N1CCCC1,FC(F)(F)N1[CH]CCC1 + [H],390
ethyl,CCC1CCN(C(F)(F)F)C1,CCC1C[CH]N(C(F)(F)F)C1 + [H],391
formyl,O=CC1CCN(C(F)(F)F)C1,O=CC1C[CH]N(C(F)(F)F)C1 + [H],392
carboxy,O=C(O)C1CCN(C(F)(F)F)C1,O=C(O)C1C[CH]N(C(F)(F)F)C1 + [H],392
hydroxymethyl,OCC1CCN(C(F)(F)F)C1,OCC1C[CH]N(C(F)(F)F)C1 + [H],393
methylsulfonyl,CS(=O)(=O)C1CCN(C(F)(F)F)C1,CS(=O)(=O)C1C[CH]N(C(F)(F)F)C1 + [H],393
carbamoyl,NC(=O)C1CCN(C(F)(F)F)C1,NC(=O)C1C[CH]N(C(F)(F)F)C1 + [H],394
acetyl,CC(=O)C1CCN(C(F)(F)F)C1,CC(=O)C1C[CH]N(C(F)(F)F)C1 + [H],394
acetamido,CC(=O)NC1CCN(C(F)(F)F)C1,CC(=O)NC1C[CH]N(C(F)(F)F)C1 + [H],394
fluoro,FC1CCN(C(F)(F)F)C1,FC1C[CH]N(C(F)(F)F)C1 + [H],395

### Deprotonation enthalpy

substituent,molecule,product,deprotonation enthalpy (kJ/mol)
formyl,COC(=O)C1C=C1C=O,COC(=O)[C-]1C=C1C=O,1554
acetyl,COC(=O)C1C=C1C(C)=O,COC(=O)[C-]1C=C1C(C)=O,1573
4-(trifluoromethyl)phenyl,COC(=O)C1C=C1c1ccc(C(F)(F)F)cc1,COC(=O)[C-]1C=C1c1ccc(C(F)(F)F)cc1,1578
trifluoromethyl,COC(=O)C1C=C1C(F)(F)F,COC(=O)[C-]1C=C1C(F)(F)F,1583
carbamoyl,COC(=O)C1C=C1C(N)=O,COC(=O)[C-]1C=C1C(N)=O,1586
2-oxopropyl,COC(=O)C1C=C1CC(C)=O,COC(=O)[C-]1C=C1CC(C)=O,1617
H,COC(=O)C1C=C1,COC(=O)[C-]1C=C1,1651

substituent,molecule,product,deprotonation enthalpy (kJ/mol)
nitro,CC(C[N+](=O)[O-])C1CC1,CC([CH-][N+](=O)[O-])C1CC1,1488
formyl,CC(CC=O)C1CC1,CC([CH-]C=O)C1CC1,1517
acetyl,CC(=O)CC(C)C1CC1,CC(=O)[CH-]C(C)C1CC1,1524
methylsulfonyl,CC(CS(C)(=O)=O)C1CC1,CC([CH-]S(C)(=O)=O)C1CC1,1536
carboxy,CC(CC(=O)O)C1CC1,CC([CH-]C(=O)O)C1CC1,1541
methoxycarbonyl,COC(=O)CC(C)C1CC1,COC(=O)[CH-]C(C)C1CC1,1553
carbamoyl,CC(CC(N)=O)C1CC1,CC([CH-]C(N)=O)C1CC1,1558
cyano,CC(CC#N)C1CC1,CC([CH-]C#N)C1CC1,1563